## Tautomeric equilibria (computed, isolated molecules, 298.15 K, ±0.4 to 1 kcal/mol)

| tautomer A | tautomer B | ΔH (A to B) (kcal/mol) | ΔG (A to B) (kcal/mol) | B at equilibrium (%) |
| --- | --- | --- | --- | --- |
| Clc1ccc2[nH]c(-c3ccccc3)nc2c1 | Clc1ccc2nc(-c3ccccc3)[nH]c2c1 | -0.1 | -0.1 | 55 |
| C#Cc1co[nH]c1=NC | C#Cc1conc1NC | -21.1 | -21.1 | >99 |
| C=C(O)OC1CCC(CC#N)C1 | CC(=O)OC1CCC(CC#N)C1 | -26.1 | -26.6 | >99 |
| CC(=O)c1c(SCNS(=O)(=O)c2cnc(NO)nn2)[nH]ccc1=O | CC(=O)c1c(O)ccnc1SCNS(=O)(=O)c1cnc(NO)nn1 | -10.8 | -8.4 | >99 |
| CC(=O)c1c(O)ccnc1SCNS(=O)(=O)c1cnc(=NO)[nH]n1 | CC(=O)c1c(O)ccnc1SCNS(=O)(=O)c1cnc(NO)nn1 | -2.3 | -1.9 | 96 |
| CC(=O)C1C(=O)C=CN=C1SCNS(=O)(=O)c1c[nH]c(=NO)nn1 | CC(=O)c1c(O)ccnc1SCNS(=O)(=O)c1cnc(NO)nn1 | -31.3 | -28.7 | >99 |